Bond lengths and angles, computed (isolated molecules, atoms numbered as in the SMILES, hydrogens last)

COC(=O)NC(=O)Nc1cccs1

| bond | length (Å) |
| --- | --- |
| C1-O2 | 1.434 |
| O2-C3 | 1.335 |
| C3=O4 | 1.212 |
| C3-N5 | 1.367 |
| N5-C6 | 1.407 |
| C6=O7 | 1.213 |
| C6-N8 | 1.349 |
| N8-C9 | 1.394 |
| C9:C10 | 1.368 |
| C10:C11 | 1.420 |
| C11:C12 | 1.363 |
| C12:S13 | 1.717 |
| S13:C9 | 1.724 |
| C1-H14 | 1.083 |
| C1-H15 | 1.086 |
| C1-H16 | 1.086 |
| N5-H17 | 1.006 |
| N8-H18 | 1.013 |
| C10-H19 | 1.080 |
| C11-H20 | 1.078 |
| C12-H21 | 1.077 |

| angle | value (degrees) |
| --- | --- |
| C1-O2-C3 | 114.2 |
| O2-C3-O4 | 124.4 |
| O2-C3-N5 | 109.8 |
| O4-C3-N5 | 125.8 |
| C3-N5-C6 | 128.3 |
| N5-C6-O7 | 119.4 |
| N5-C6-N8 | 115.2 |
| O7-C6-N8 | 125.4 |
| C6-N8-C9 | 123.9 |
| N8-C9-C10 | 124.3 |
| N8-C9-S13 | 123.4 |
| C10-C9-S13 | 112.2 |
| C9-C10-C11 | 112.0 |
| C10-C11-C12 | 112.4 |

CC(=O)c1noc2ncccc12

| bond | length (Å) |
| --- | --- |
| C1-C2 | 1.498 |
| C2=O3 | 1.213 |
| C2-C4 | 1.486 |
| C4:N5 | 1.309 |
| N5:O6 | 1.389 |
| O6:C7 | 1.355 |
| C7:N8 | 1.319 |
| N8:C9 | 1.334 |
| C9:C10 | 1.405 |
| C10:C11 | 1.384 |
| C11:C12 | 1.394 |
| C12:C4 | 1.429 |
| C12:C7 | 1.390 |
| C1-H13 | 1.089 |
| C1-H14 | 1.085 |
| C1-H15 | 1.089 |
| C9-H16 | 1.082 |
| C10-H17 | 1.079 |
| C11-H18 | 1.079 |

| angle | value (degrees) |
| --- | --- |
| C1-C2-O3 | 123.7 |
| C1-C2-C4 | 117.9 |
| O3-C2-C4 | 118.4 |
| C2-C4-N5 | 120.8 |
| C2-C4-C12 | 128.1 |
| N5-C4-C12 | 111.1 |
| C4-N5-O6 | 107.9 |
| N5-O6-C7 | 107.9 |
| O6-C7-N8 | 121.9 |
| O6-C7-C12 | 110.1 |
| N8-C7-C12 | 128.1 |
| C7-N8-C9 | 112.9 |
| N8-C9-C10 | 124.8 |
| C9-C10-C11 | 120.3 |